Calculated electron affinities of radicals (isolated molecules, 298.15 K, ±0.5 kcal/mol):

radical: anion, electron affinity (kcal/mol)
COC[N]OC(C)=O: COC[N-]OC(C)=O, 42.5
[CH2]C(=O)ONCOC: [CH2-]C(=O)ONCOC, 47.0
[O]B(O)C1CSCS1: [O-]B(O)C1CSCS1, 79.4